**Reaction enthalpies from bond strengths, computed (isolated molecules, 298.15 K, bond dissociation enthalpies in kJ/mol, machine-learned potential, ±1.8 kJ/mol)**

C=CC(C)N=O + hydrogen chloride (Cl) → CC(Cl)N=O + ethylene (C=C): ΔH 41.4 kJ/mol
  broken: C-C in C=CC(C)N=O 290.2, Cl-H in hydrogen chloride (Cl) 431.1
  formed: C-Cl in CC(Cl)N=O 217.8, C-H in ethylene (C=C) 462.1